# Bonds broken and formed, calculated (isolated molecules, 298.15 K, bond dissociation enthalpies in kJ/mol, machine-learned potential, ±2 kJ/mol)

CN=C(C)P(C)C + O (water) -> CO (methanol) + CN=CP(C)C
Broken: C-C in CN=C(C)P(C)C 343.4, O-H in O (water) 496.4
Formed: C-O in CO (methanol) 384.1, C-H in CN=CP(C)C 383.7
ΔH = 839.8 - 767.8 = 72.0 kJ/mol

O=C(O)c1cncnc1 + N (ammonia) -> Nc1cncnc1 + O=CO (formic acid)
Broken: C-C in O=C(O)c1cncnc1 445.1, N-H in N (ammonia) 448.6
Formed: C-N in Nc1cncnc1 439.0, C-H in O=CO (formic acid) 411.6
ΔH = 893.7 - 850.6 = 43.1 kJ/mol